**Isomers, computed (gas phase, 298.15 K, ±0.2 kcal/mol)**

**C11H13F**

isomer                        ΔH relative to the lowest isomer listed (kcal/mol)
CC[C@@H]1C[C@H]1c1ccc(F)cc1   0.0
CC[C@@H]1C[C@@H]1c1ccc(F)cc1  1.0

**C8H12O4**

isomer                      ΔH relative to the lowest isomer listed (kcal/mol)
COC/C=C/[C@@H](C=O)OC(C)=O  0.0
COC/C=C\[C@@H](C=O)OC(C)=O  0.8

**C14H14O2**

isomer                                 ΔH relative to the lowest isomer listed (kcal/mol)
C1=C[C@@H](c2ccco2)[C@H](c2ccco2)CC1   0.0
C1=C[C@@H](c2ccco2)[C@@H](c2ccco2)CC1  0.4

**C8H15NOS**

isomer                  ΔH relative to the lowest isomer listed (kcal/mol)
C=C[C@@H](CCO)N/C=C\SC  0.0
C=C[C@@H](CCO)N/C=C/SC  3.1